Effects of one substituent, computed (gas phase, 298.15 K, ±0.5 kcal/mol)

Bond dissociation enthalpy:

substituent: molecule, product, bond dissociation enthalpy (kcal/mol)
mercapto: NC(CCO)C(=O)NCS, [NH]C(=O)C(N)CCO + [CH2]S, 95.9
hydroxy: NC(CCO)C(=O)NCO, [NH]C(=O)C(N)CCO + [CH2]O, 102.0
phenyl: NC(CCO)C(=O)NCc1ccccc1, [NH]C(=O)C(N)CCO + [CH2]c1ccccc1, 89.7
phenoxy: NC(CCO)C(=O)NCOc1ccccc1, [NH]C(=O)C(N)CCO + [CH2]Oc1ccccc1, 101.2
dihydroxyboryl: NC(CCO)C(=O)NCB(O)O, [NH]C(=O)C(N)CCO + [CH2]B(O)O, 98.5
H: CNC(=O)C(N)CCO, [CH3] + [NH]C(=O)C(N)CCO, 99.7

Deprotonation enthalpy:

substituent: molecule, product, deprotonation enthalpy (kcal/mol)
methylsulfonyl: CS(=O)(=O)C1CCCC1, CS(=O)(=O)[C-]1CCCC1, 371.6
cyano: N#CC1CCCC1, N#C[C-]1CCCC1, 376.2
methoxycarbonyl: COC(=O)C1CCCC1, COC(=O)[C-]1CCCC1, 372.1
carbamoyl: NC(=O)C1CCCC1, NC(=O)[C-]1CCCC1, 374.9
nitro: O=[N+]([O-])C1CCCC1, O=[N+]([O-])[C-]1CCCC1, 355.5
acetyl: CC(=O)C1CCCC1, CC(=O)[C-]1CCCC1, 368.2
formyl: O=CC1CCCC1, O=C[C-]1CCCC1, 365.5
carboxy: O=C(O)C1CCCC1, O=C(O)[C-]1CCCC1, 369.2